Heats of reaction, calculated (gas phase, 298.15 K, ±0.03 eV):

reaction	heat of reaction (eV)	ΔG (eV)
C=COc1cccc(-c2ccccc2)c1 + O = OCCOc1cccc(-c2ccccc2)c1	-0.382	0.102
O=CCOc1cccc(-c2ccccc2)c1 + [H][H] = OCCOc1cccc(-c2ccccc2)c1	-0.897	-0.521
O=[N+]([O-])c1cccc(-c2cccc(OCCO)c2)c1 + O = OCCOc1cccc(-c2ccccc2)c1 + O[N+](=O)[O-]	1.322	1.248
CCOc1cccc(-c2ccccc2)c1 + CO = OCCOc1cccc(-c2ccccc2)c1 + C	-0.264	-0.167
OC(Cl)COc1cccc(-c2ccccc2)c1 + Cl = OCCOc1cccc(-c2ccccc2)c1 + ClCl	1.397	1.353
OCCOc1cccc(-c2ccc(Cl)cc2)c1 + Cl = OCCOc1cccc(-c2ccccc2)c1 + ClCl	1.275	1.249
CCO + COc1cccc(-c2ccccc2)c1 = OCCOc1cccc(-c2ccccc2)c1 + C	-0.274	-0.172
OCCOc1cccc(-c2ccccc2)c1Cl + Cl = OCCOc1cccc(-c2ccccc2)c1 + ClCl	1.134	1.101
CC(C)c1cccc(OCCO)c1 = OCCOc1cccc(C2CC2)c1 + [H][H]	1.588	1.250
CCO + COc1cccc(C2CC2)c1 = OCCOc1cccc(C2CC2)c1 + C	-0.275	-0.177
O=[N+]([O-])c1cc(OCCO)cc(C2CC2)c1 + O = OCCOc1cccc(C2CC2)c1 + O[N+](=O)[O-]	1.346	1.287
CCOc1cccc(C2CC2)c1 + CO = OCCOc1cccc(C2CC2)c1 + C	-0.266	-0.165
OCCOc1ccc(Cl)c(C2CC2)c1 + Cl = OCCOc1cccc(C2CC2)c1 + ClCl	1.239	1.218
OCCOc1cccc(C2CC2Cl)c1 + Cl = OCCOc1cccc(C2CC2)c1 + ClCl	1.194	1.177
O=CCOc1cccc(C2CC2)c1 + [H][H] = OCCOc1cccc(C2CC2)c1	-0.900	-0.522
OCCOc1cc(C2CC2)ccc1Cl + Cl = OCCOc1cccc(C2CC2)c1 + ClCl	1.220	1.196
CCOc1cccc(CO)c1 + CO = OCCOc1cccc(CO)c1 + C	-0.263	-0.170
OCc1cccc(OC(Cl)CO)c1 + Cl = OCCOc1cccc(CO)c1 + ClCl	1.394	1.349
OCCOc1cccc(C(O)Cl)c1 + Cl = OCCOc1cccc(CO)c1 + ClCl	1.429	1.386
C=COc1cccc(CO)c1 + O = OCCOc1cccc(CO)c1	-0.401	0.097
OCCOc1cccc(CO)c1Cl + Cl = OCCOc1cccc(CO)c1 + ClCl	1.221	1.170
O=[N+]([O-])c1ccc(CO)cc1OCCO + O = OCCOc1cccc(CO)c1 + O[N+](=O)[O-]	1.140	1.065
O=Cc1cccc(OCCO)c1 + [H][H] = OCCOc1cccc(CO)c1	-0.589	-0.229
CO + Cc1cccc(OCCO)c1 = OCCOc1cccc(CO)c1 + C	-0.214	-0.108
O=[N+]([O-])c1ccc(OCCO)cc1Cl + O = OCCOc1cccc(Cl)c1 + O[N+](=O)[O-]	1.026	0.960
O=[N+]([O-])c1c(Cl)cccc1OCCO + O = OCCOc1cccc(Cl)c1 + O[N+](=O)[O-]	0.947	0.873
OCCOc1cc(Cl)ccc1Cl + Cl = OCCOc1cccc(Cl)c1 + ClCl	1.192	1.166
OCCOc1ccc(Cl)c(Cl)c1 + Cl = OCCOc1cccc(Cl)c1 + ClCl	1.159	1.131
OCC(Cl)Oc1cccc(Cl)c1 + Cl = OCCOc1cccc(Cl)c1 + ClCl	1.365	1.318
O=CCOc1cccc(Cl)c1 + [H][H] = OCCOc1cccc(Cl)c1	-0.914	-0.515
CCO + COc1cccc(Cl)c1 = OCCOc1cccc(Cl)c1 + C	-0.264	-0.170
C=COc1cccc(Cl)c1 + O = OCCOc1cccc(Cl)c1	-0.373	0.119
OCCOc1cc(F)cc(Cl)c1 + Cl = OCCOc1cccc(F)c1 + ClCl	1.236	1.213
O=[N+]([O-])c1ccc(OCCO)cc1F + O = OCCOc1cccc(F)c1 + O[N+](=O)[O-]	1.039	0.974
CCO + COc1cccc(F)c1 = OCCOc1cccc(F)c1 + C	-0.264	-0.171
OCC(Cl)Oc1cccc(F)c1 + Cl = OCCOc1cccc(F)c1 + ClCl	1.381	1.339
OC(Cl)COc1cccc(F)c1 + Cl = OCCOc1cccc(F)c1 + ClCl	1.388	1.342
O=CCOc1cccc(F)c1 + [H][H] = OCCOc1cccc(F)c1	-0.913	-0.537
C=COc1cccc(F)c1 + O = OCCOc1cccc(F)c1	-0.372	0.119
CCOc1cccc(F)c1 + CO = OCCOc1cccc(F)c1 + C	-0.252	-0.161
O=[N+]([O-])c1ccc(OCCO)cc1S + O = OCCOc1cccc(S)c1 + O[N+](=O)[O-]	1.222	1.125
OC(Cl)COc1cccc(S)c1 + Cl = OCCOc1cccc(S)c1 + ClCl	1.392	1.347
CCO + COc1cccc(S)c1 = OCCOc1cccc(S)c1 + C	-0.268	-0.175
CCOc1cccc(S)c1 + CO = OCCOc1cccc(S)c1 + C	-0.258	-0.164
O=CCOc1cccc(S)c1 + [H][H] = OCCOc1cccc(S)c1	-0.909	-0.539
C=COc1cccc(S)c1 + O = OCCOc1cccc(S)c1	-0.368	0.119
OCCOc1ccc(Cl)c(S)c1 + Cl = OCCOc1cccc(S)c1 + ClCl	1.256	1.218
OCC(Cl)Oc1cccc(S)c1 + Cl = OCCOc1cccc(S)c1 + ClCl	1.375	1.326